Enthalpies of homolysis, computed (isolated molecules, 298.15 K, ±0.02 eV):

COC(=O)CCCC(C)=O

| bond | radicals formed | enthalpy of homolysis (eV) |
| --- | --- | --- |
| C-O | methoxy radical (C[O]) + CC(=O)CCC[C]=O | 4.360 |
| C-H | COC(=O)C[CH]CC(C)=O + hydrogen atom ([H]) | 4.329 |
| C-H | [CH2]OC(=O)CCCC(C)=O + hydrogen atom ([H]) | 4.312 |
| C-H | [CH2]C(=O)CCCC(=O)OC + hydrogen atom ([H]) | 4.189 |
| C-C | CO[C]=O + [CH2]CCC(C)=O | 4.120 |
| C-H | COC(=O)[CH]CCC(C)=O + hydrogen atom ([H]) | 4.094 |
| C-H | COC(=O)CC[CH]C(C)=O + hydrogen atom ([H]) | 4.007 |
| C-O | methyl radical ([CH3]) + CC(=O)CCCC([O])=O | 3.808 |
| C-C | [CH2]C(=O)OC + [CH2]CC(C)=O | 3.776 |
| C-C | [CH2]CC(=O)OC + [CH2]C(C)=O | 3.696 |
| C-C | [CH2]CCC(=O)OC + acetyl radical (C[C]=O) | 3.690 |
| C-C | COC(=O)CCC[C]=O + methyl radical ([CH3]) | 3.683 |

COC(=O)CCCF

| bond | radicals formed | enthalpy of homolysis (eV) |
| --- | --- | --- |
| C-F | [CH2]CCC(=O)OC + fluorine atom ([F]) | 4.947 |
| C-H | COC(=O)C[CH]CF + hydrogen atom ([H]) | 4.377 |
| C-O | methoxy radical (C[O]) + O=[C]CCCF | 4.371 |
| C-H | COC(=O)CC[CH]F + hydrogen atom ([H]) | 4.337 |
| C-H | [CH2]OC(=O)CCCF + hydrogen atom ([H]) | 4.314 |
| C-H | COC(=O)[CH]CCF + hydrogen atom ([H]) | 4.121 |
| C-C | CO[C]=O + [CH2]CCF | 4.104 |
| C-C | [CH2]CC(=O)OC + [CH2]F | 4.023 |
| C-O | methyl radical ([CH3]) + [O]C(=O)CCCF | 3.831 |
| C-C | [CH2]C(=O)OC + [CH2]CF | 3.801 |

COC(=O)CCCN

| bond | radicals formed | enthalpy of homolysis (eV) |
| --- | --- | --- |
| C-O | methoxy radical (C[O]) + NCCC[C]=O | 4.359 |
| C-H | COC(=O)C[CH]CN + hydrogen atom ([H]) | 4.354 |
| N-H | COC(=O)CCC[NH] + hydrogen atom ([H]) | 4.313 |
| C-H | [CH2]OC(=O)CCCN + hydrogen atom ([H]) | 4.306 |
| C-C | CO[C]=O + [CH2]CCN | 4.112 |
| C-H | COC(=O)[CH]CCN + hydrogen atom ([H]) | 4.102 |
| C-H | COC(=O)CC[CH]N + hydrogen atom ([H]) | 3.972 |
| C-O | methyl radical ([CH3]) + NCCCC([O])=O | 3.789 |
| C-C | [CH2]C(=O)OC + [CH2]CN | 3.779 |
| C-N | [CH2]CCC(=O)OC + amino radical ([NH2]) | 3.762 |
| C-C | [CH2]CC(=O)OC + [CH2]N | 3.606 |

COC(=O)CCON=O

| bond | radicals formed | enthalpy of homolysis (eV) |
| --- | --- | --- |
| C-O | methoxy radical (C[O]) + O=[C]CCON=O | 4.393 |
| C-H | [CH2]OC(=O)CCON=O + hydrogen atom ([H]) | 4.324 |
| C-H | COC(=O)C[CH]ON=O + hydrogen atom ([H]) | 4.229 |
| C-H | COC(=O)[CH]CON=O + hydrogen atom ([H]) | 4.170 |
| C-C | CO[C]=O + [CH2]CON=O | 4.088 |
| C-O | methyl radical ([CH3]) + [O]C(=O)CCON=O | 3.852 |
| C-C | [CH2]C(=O)OC + [CH2]ON=O | 3.645 |
| C-O | [CH2]CC(=O)OC + [O]N=O | 2.592 |
| N-O | COC(=O)CC[O] + [N]=O | 1.812 |

COC(=O)CCS(C)=O

| bond | radicals formed | enthalpy of homolysis (eV) |
| --- | --- | --- |
| C-O | methoxy radical (C[O]) + CS(=O)CC[C]=O | 4.381 |
| C-H | [CH2]S(=O)CCC(=O)OC + hydrogen atom ([H]) | 4.362 |
| C-H | [CH2]OC(=O)CCS(C)=O + hydrogen atom ([H]) | 4.321 |
| C-H | COC(=O)C[CH]S(C)=O + hydrogen atom ([H]) | 4.302 |
| C-H | COC(=O)[CH]CS(C)=O + hydrogen atom ([H]) | 4.074 |
| C-C | CO[C]=O + [CH2]CS(C)=O | 4.013 |
| C-O | methyl radical ([CH3]) + CS(=O)CCC([O])=O | 3.844 |
| C-C | [CH2]C(=O)OC + [CH2]S(C)=O | 3.750 |
| C-S | [CH2]CC(=O)OC + C[S]=O | 2.364 |
| C-S | COC(=O)CC[S]=O + methyl radical ([CH3]) | 2.360 |

COC(=O)CC[SiH3]

| bond | radicals formed | enthalpy of homolysis (eV) |
| --- | --- | --- |
| C-O | methoxy radical (C[O]) + O=[C]CC[SiH3] | 4.340 |
| C-H | [CH2]OC(=O)CC[SiH3] + hydrogen atom ([H]) | 4.310 |
| C-H | COC(=O)C[CH][SiH3] + hydrogen atom ([H]) | 4.205 |
| Si-H | COC(=O)CC[SiH2] + hydrogen atom ([H]) | 4.020 |
| C-C | CO[C]=O + [CH2]C[SiH3] | 3.964 |
| C-H | COC(=O)[CH]C[SiH3] + hydrogen atom ([H]) | 3.939 |
| C-O | methyl radical ([CH3]) + [O]C(=O)CC[SiH3] | 3.801 |
| C-Si | [CH2]CC(=O)OC + [SiH3] | 3.714 |
| C-C | [CH2]C(=O)OC + [CH2][SiH3] | 3.602 |